**Bond lengths and angles of CC(C)[C@@]12CC[C@@H]1C[C@H]1C[C@H](S(C)(=O)=O)O[C@H]1N2, computed (isolated molecules, atoms numbered as in the SMILES, hydrogens last)**

{"bond": "C1-C2", "length_angstrom": 1.522}
{"bond": "C2-C3", "length_angstrom": 1.525}
{"bond": "C2-C4", "length_angstrom": 1.531}
{"bond": "C4-C5", "length_angstrom": 1.555}
{"bond": "C5-C6", "length_angstrom": 1.543}
{"bond": "C6-C7", "length_angstrom": 1.545}
{"bond": "C7-C8", "length_angstrom": 1.514}
{"bond": "C8-C9", "length_angstrom": 1.526}
{"bond": "C9-C10", "length_angstrom": 1.526}
{"bond": "C10-C11", "length_angstrom": 1.542}
{"bond": "C11-S12", "length_angstrom": 1.802}
{"bond": "S12-C13", "length_angstrom": 1.765}
{"bond": "S12=O14", "length_angstrom": 1.436}
{"bond": "S12=O15", "length_angstrom": 1.437}
{"bond": "C11-O16", "length_angstrom": 1.400}
{"bond": "O16-C17", "length_angstrom": 1.478}
{"bond": "C17-N18", "length_angstrom": 1.402}
{"bond": "C7-C4", "length_angstrom": 1.552}
{"bond": "C17-C9", "length_angstrom": 1.522}
{"bond": "N18-C4", "length_angstrom": 1.456}
{"bond": "C1-H19", "length_angstrom": 1.091}
{"bond": "C1-H20", "length_angstrom": 1.088}
{"bond": "C1-H21", "length_angstrom": 1.091}
{"bond": "C2-H22", "length_angstrom": 1.095}
{"bond": "C3-H23", "length_angstrom": 1.090}
{"bond": "C3-H24", "length_angstrom": 1.091}
{"bond": "C3-H25", "length_angstrom": 1.092}
{"bond": "C5-H26", "length_angstrom": 1.090}
{"bond": "C5-H27", "length_angstrom": 1.088}
{"bond": "C6-H28", "length_angstrom": 1.088}
{"bond": "C6-H29", "length_angstrom": 1.088}
{"bond": "C7-H30", "length_angstrom": 1.092}
{"bond": "C8-H31", "length_angstrom": 1.093}
{"bond": "C8-H32", "length_angstrom": 1.093}
{"bond": "C9-H33", "length_angstrom": 1.089}
{"bond": "C10-H34", "length_angstrom": 1.089}
{"bond": "C10-H35", "length_angstrom": 1.087}
{"bond": "C11-H36", "length_angstrom": 1.092}
{"bond": "C13-H37", "length_angstrom": 1.087}
{"bond": "C13-H38", "length_angstrom": 1.085}
{"bond": "C13-H39", "length_angstrom": 1.087}
{"bond": "C17-H40", "length_angstrom": 1.091}
{"bond": "N18-H41", "length_angstrom": 1.006}

{"angle": "C1-C2-C3", "value_degrees": 110.8}
{"angle": "C1-C2-C4", "value_degrees": 114.2}
{"angle": "C3-C2-C4", "value_degrees": 111.0}
{"angle": "C2-C4-C5", "value_degrees": 114.8}
{"angle": "C2-C4-C7", "value_degrees": 117.9}
{"angle": "C2-C4-N18", "value_degrees": 115.6}
{"angle": "C5-C4-C7", "value_degrees": 87.5}
{"angle": "C5-C4-N18", "value_degrees": 108.4}
{"angle": "C7-C4-N18", "value_degrees": 109.2}
{"angle": "C4-C5-C6", "value_degrees": 88.8}
{"angle": "C5-C6-C7", "value_degrees": 88.2}
{"angle": "C6-C7-C8", "value_degrees": 120.3}
{"angle": "C6-C7-C4", "value_degrees": 88.8}
{"angle": "C8-C7-C4", "value_degrees": 118.3}